Electron affinities of radicals, calculated (gas phase, 298.15 K, ±0.5 kcal/mol)

radical	anion	electron affinity (kcal/mol)
C=C([O])CCN	C=C([O-])CCN	45.7
COOC(=O)[CH]CC(=O)O	COOC(=O)[CH-]CC(=O)O	48.5
COOC(=O)C[CH]C(=O)O	COOC(=O)C[CH-]C(=O)O	49.7
COP(=O)(OC)O[CH]C(=O)OCCl	COP(=O)(OC)O[CH-]C(=O)OCCl	56.7
CC(C)CNC(=O)[C](C=O)CN(C)C	CC(C)CNC(=O)[C-](C=O)CN(C)C	63.6
CC(C)C[N]C(=O)C(C=O)CN(C)C	CC(C)C[N-]C(=O)C(C=O)CN(C)C	72.8
COOC(=O)CCC([O])=O	COOC(=O)CCC(=O)[O-]	87.7